## Conformers (calculated, gas phase, atoms numbered as in the SMILES, hydrogens last, from a machine-learned potential, ±0.4 kJ/mol)

### CC(C)(C)[C@@H]1C[C@@H]2CCCC[C@]2([C@H](O)c2ccccc2)C1

conformer  shape                                                                                                                                             ΔE (kJ/mol)
1          C1-C2-C5-C6 59°; C11-C12-C13-O14 60°; C12-C13-O14-H44 179°; C12-C13-C15-C16 85°; C6 on C7 equatorial; C13 on C12 equatorial; C21 on C12 axial     0.00
2          C1-C2-C5-C6 179°; C11-C12-C13-O14 -54°; C12-C13-O14-H44 -176°; C12-C13-C15-C16 87°                                                                8.98
3          C1-C2-C5-C6 59°; C11-C12-C13-O14 -58°; C12-C13-O14-H44 -178°; C12-C13-C15-C16 -94°; C6 on C7 equatorial; C13 on C12 equatorial; C21 on C12 axial  10.40

### CS(=O)(=O)c1cnccc1C1CC1

conformer  shape                                 ΔE (kJ/mol)
1          C1-S2-C5-C6 108°; C9-C10-C11-C12 27°  0.00
2          C1-S2-C5-C6 12°; C9-C10-C11-C12 29°   12.40

### CC(=O)OC[C@@H](O)[C@H](O)C(F)(F)F

conformer  shape                                                                                                                                                     ΔE (kJ/mol)
1          C1-C2-O4-C5 -179°; C2-O4-C5-C6 75°; O4-C5-C6-O7 -87°; C5-C6-O7-H20 24°; C5-C6-C8-O9 -89°; hydrogen bond O7-H···O3 1.85 Å; hydrogen bond O9-H···O7 2.10 Å  0.00
2          C1-C2-O4-C5 179°; C2-O4-C5-C6 -180°; O4-C5-C6-O7 56°; C5-C6-O7-H20 -47°; C5-C6-C8-O9 -72°; hydrogen bond O9-H···O7 2.14 Å                                 8.27
3          C1-C2-O4-C5 180°; C2-O4-C5-C6 80°; O4-C5-C6-O7 65°; C5-C6-O7-H20 -163°; C5-C6-C8-O9 -73°; hydrogen bond O9-H···O7 2.12 Å                                  8.37
4          C1-C2-O4-C5 -178°; C2-O4-C5-C6 -83°; O4-C5-C6-O7 178°; C5-C6-O7-H20 83°; C5-C6-C8-O9 -72°; hydrogen bond O7-H···O9 2.17 Å                                 12.58
5          C1-C2-O4-C5 -180°; C2-O4-C5-C6 179°; O4-C5-C6-O7 57°; C5-C6-O7-H20 -56°; C5-C6-C8-O9 -175°; hydrogen bond O9-H···O7 2.11 Å                                12.78

### CS[C@@H]1CC[C@@H](NC[C@@]23CCCC[C@@H]2CNCO3)CNC1

conformer  shape                                                                                                                                                                                        ΔE (kJ/mol)
1          C1-S2-C3-C4 72°; C5-C6-N7-C8 -74°; C6-N7-C8-C9 169°; N7-C8-C9-C10 62°; C8 on C9 equatorial; O18 on C9 axial; C15 on C14 equatorial; C8 on C9 axial; C10 on C9 equatorial; C13 on C14 axial   0.00
2          C1-S2-C3-C4 -162°; C5-C6-N7-C8 56°; C6-N7-C8-C9 165°; N7-C8-C9-C10 62°; C8 on C9 equatorial; O18 on C9 axial; C15 on C14 equatorial; C8 on C9 axial; C10 on C9 equatorial; C13 on C14 axial  6.44
3          C1-S2-C3-C4 73°; C5-C6-N7-C8 -124°; C6-N7-C8-C9 -77°; N7-C8-C9-C10 87°; C8 on C9 equatorial; O18 on C9 axial; C15 on C14 equatorial; C8 on C9 axial; C10 on C9 equatorial; C13 on C14 axial  19.97

### CS[C@@H]1CC[C@@H](NC[C@@]23CCCC[C@H]2CNCO3)CNC1

conformer  shape                                                                    ΔE (kJ/mol)
1          C1-S2-C3-C4 55°; C5-C6-N7-C8 -63°; C6-N7-C8-C9 -171°; N7-C8-C9-C10 161°  0.00
2          C1-S2-C3-C4 -179°; C5-C6-N7-C8 -53°; C6-N7-C8-C9 172°; N7-C8-C9-C10 60°  0.82
3          C1-S2-C3-C4 56°; C5-C6-N7-C8 -56°; C6-N7-C8-C9 170°; N7-C8-C9-C10 60°    1.66
4          C1-S2-C3-C4 62°; C5-C6-N7-C8 -60°; C6-N7-C8-C9 168°; N7-C8-C9-C10 59°    2.13
5          C1-S2-C3-C4 58°; C5-C6-N7-C8 -63°; C6-N7-C8-C9 -148°; N7-C8-C9-C10 78°   6.35

### CS[C@@H]1CC[C@@H](NC[C@]23CCCC[C@@H]2CNCO3)CNC1

conformer  shape                                                                                                                                                                                               ΔE (kJ/mol)
1          C1-S2-C3-C4 -58°; C5-C6-N7-C8 173°; C6-N7-C8-C9 -163°; N7-C8-C9-C10 -72°; hydrogen bond N7-H···O18 2.12 Å                                                                                           0.00
2          C1-S2-C3-C4 -71°; C5-C6-N7-C8 -155°; C6-N7-C8-C9 -165°; N7-C8-C9-C10 169°                                                                                                                           8.52
3          C1-S2-C3-C4 -60°; C5-C6-N7-C8 -77°; C6-N7-C8-C9 -170°; N7-C8-C9-C10 -63°; C8 on C9 axial; O18 on C9 equatorial; C15 on C14 equatorial; C8 on C9 axial; C10 on C9 equatorial; C13 on C14 equatorial  8.77
4          C1-S2-C3-C4 56°; C5-C6-N7-C8 -155°; C6-N7-C8-C9 -165°; N7-C8-C9-C10 169°                                                                                                                            9.95
5          C1-S2-C3-C4 -172°; C5-C6-N7-C8 -154°; C6-N7-C8-C9 -164°; N7-C8-C9-C10 54°                                                                                                                           11.46